Bonds broken and formed (calculated, gas phase, 298.15 K, bond dissociation enthalpies in kJ/mol, ±2 kJ/mol)

CS(=O)(=O)OCCO + N (ammonia) -> CS(=O)(=O)OCC(N)O + [H][H] (hydrogen); broken C-H in CS(=O)(=O)OCCO 385.6, N-H in N (ammonia) 448.6; formed C-N in CS(=O)(=O)OCC(N)O 356.9, H-H in [H][H] (hydrogen) 435.4; ΔH 834.2 - 792.3 = 41.9 kJ/mol